# Conformers of C=C[C@H](CC(=O)O)C[C@H](C=C)Oc1ccccc1, calculated (gas phase, atoms numbered as in the SMILES, hydrogens last, from a machine-learned potential, ±0.004 eV)

| conformer | shape | ΔE (eV) |
| --- | --- | --- |
| 1 | C1-C2-C3-C4 6°; C2-C3-C4-C5 178°; C3-C4-C5-O6 147°; C4-C5-O7-H25 -178°; C2-C3-C8-C9 65° | 0.000 |
| 2 | C1-C2-C3-C4 -120°; C2-C3-C4-C5 -68°; C3-C4-C5-O6 -83°; C4-C5-O7-H25 -179°; C2-C3-C8-C9 177° | 0.009 |
| 3 | C1-C2-C3-C4 -112°; C2-C3-C4-C5 68°; C3-C4-C5-O6 33°; C4-C5-O7-H25 -178°; C2-C3-C8-C9 -65° | 0.021 |
| 4 | C1-C2-C3-C4 -111°; C2-C3-C4-C5 167°; C3-C4-C5-O6 -15°; C4-C5-O7-H25 178°; C2-C3-C8-C9 -60° | 0.042 |
| 5 | C1-C2-C3-C4 -120°; C2-C3-C4-C5 -70°; C3-C4-C5-O6 68°; C4-C5-O7-H25 179°; C2-C3-C8-C9 -67° | 0.066 |